# Effects of one substituent, computed (isolated molecules, 298.15 K, from a machine-learned potential, ±0.03 eV)

## Deprotonation enthalpy

| substituent | molecule | product | deprotonation enthalpy (eV) |
| --- | --- | --- | --- |
| nitro | O=C(OC[N+](=O)[O-])C(O)C(F)(F)F | O=C(O[CH-][N+](=O)[O-])C(O)C(F)(F)F | 14.719 |
| acetyl | CC(=O)COC(=O)C(O)C(F)(F)F | CC(=O)[CH-]OC(=O)C(O)C(F)(F)F | 14.990 |
| formyl | O=CCOC(=O)C(O)C(F)(F)F | O=C[CH-]OC(=O)C(O)C(F)(F)F | 15.090 |
| methylsulfonyl | CS(=O)(=O)COC(=O)C(O)C(F)(F)F | CS(=O)(=O)[CH-]OC(=O)C(O)C(F)(F)F | 15.220 |
| cyano | N#CCOC(=O)C(O)C(F)(F)F | N#C[CH-]OC(=O)C(O)C(F)(F)F | 15.270 |
| carboxy | O=C(O)COC(=O)C(O)C(F)(F)F | O=C(O)[CH-]OC(=O)C(O)C(F)(F)F | 15.306 |
| methoxycarbonyl | COC(=O)COC(=O)C(O)C(F)(F)F | COC(=O)[CH-]OC(=O)C(O)C(F)(F)F | 15.435 |
| carbamoyl | NC(=O)COC(=O)C(O)C(F)(F)F | NC(=O)[CH-]OC(=O)C(O)C(F)(F)F | 15.575 |

## Hydrogenation of the C=O bond with [H][H]

| substituent | molecule | product | reaction enthalpy (eV) |
| --- | --- | --- | --- |
| propynyl | CC#CCC(=O)CC(O)c1ccccc1 | CC#CCC(O)CC(O)c1ccccc1 | -0.689 |
| methoxycarbonyl | COC(=O)CC(=O)CC(O)c1ccccc1 | COC(=O)CC(O)CC(O)c1ccccc1 | -0.684 |
| amino | NCC(=O)CC(O)c1ccccc1 | NCC(O)CC(O)c1ccccc1 | -0.669 |
| isopropenyl | C=C(C)CC(=O)CC(O)c1ccccc1 | C=C(C)CC(O)CC(O)c1ccccc1 | -0.584 |
| H | CC(=O)CC(O)c1ccccc1 | CC(O)CC(O)c1ccccc1 | -0.528 |
| isopropyl | CC(C)CC(=O)CC(O)c1ccccc1 | CC(C)CC(O)CC(O)c1ccccc1 | -0.525 |
| carboxymethyl | O=C(O)CCC(=O)CC(O)c1ccccc1 | O=C(O)CCC(O)CC(O)c1ccccc1 | -0.498 |

## Imine formation with methylamine with CN

| substituent | molecule | product | reaction enthalpy (eV) |
| --- | --- | --- | --- |
| nitro | O=C(CO[N+](=O)[O-])C[N+](=O)[O-] | CN=C(CO[N+](=O)[O-])C[N+](=O)[O-] + O | -0.209 |
| methylsulfonyl | CS(=O)(=O)CC(=O)CO[N+](=O)[O-] | CN=C(CO[N+](=O)[O-])CS(C)(=O)=O + O | -0.134 |
| cyano | N#CCC(=O)CO[N+](=O)[O-] | CN=C(CC#N)CO[N+](=O)[O-] + O | -0.100 |
| hydroxy | O=C(CO)CO[N+](=O)[O-] | CN=C(CO)CO[N+](=O)[O-] + O | -0.083 |
| H | CC(=O)CO[N+](=O)[O-] | CN=C(C)CO[N+](=O)[O-] + O | -0.052 |
| ethynyl | C#CCC(=O)CO[N+](=O)[O-] | C#CCC(CO[N+](=O)[O-])=NC + O | -0.028 |
| methoxy | COCC(=O)CO[N+](=O)[O-] | CN=C(COC)CO[N+](=O)[O-] + O | -0.025 |
| benzyl | O=C(CCc1ccccc1)CO[N+](=O)[O-] | CN=C(CCc1ccccc1)CO[N+](=O)[O-] + O | -0.015 |